**Conformers (calculated, gas phase, atoms numbered as in the SMILES, hydrogens last, ±0.1 kcal/mol)**

CC[C@@H]1C[C@H]2CCCCC[C@@]2(N)N1

conformer: shape | energy above the lowest (kcal/mol)
1: C1-C2-C3-C4 -65°; C10-C11-N12-H33 -180° | 0.00
2: C1-C2-C3-C4 -179°; C10-C11-N12-H33 -179° | 0.11
3: C1-C2-C3-C4 -67°; C10-C11-N12-H33 -60° | 0.31
4: C1-C2-C3-C4 -178°; C10-C11-N12-H33 -52° | 0.73
5: C1-C2-C3-C4 -65°; C10-C11-N12-H33 56° | 0.86

N#CC[SiH2][C@@H]1CO1

1: C2-C3-Si4-C5 -72°; C3-Si4-C5-C6 25° | 0.00
2: C2-C3-Si4-C5 62°; C3-Si4-C5-C6 134° | 0.28
3: C2-C3-Si4-C5 -179°; C3-Si4-C5-C6 126° | 0.71
4: C2-C3-Si4-C5 -54°; C3-Si4-C5-C6 -99° | 1.06
5: C2-C3-Si4-C5 180°; C3-Si4-C5-C6 -100° | 1.72